# Enthalpies of isomers, computed (gas phase, 298.15 K)

## C9H17NS (±0.9 kJ/mol)

isomer: relative enthalpy (kJ/mol)
C1CC[C@@H]2CCS[C@@H]2CNC1: 6.4
C1CC[C@@H]2CCS[C@H]2CNC1: 0.0

## C8H7F3O (±0.9 kJ/mol)

C#CC(=C)CO/C=C\C(F)(F)F: 11.0
C#CC(=C)CO/C=C/C(F)(F)F: 0.0

## C15H21N (±1.1 kJ/mol)

Cc1ccc([C@@H]2CCC=C[C@@H]2N(C)C)cc1: 11.1
Cc1ccc([C@@H]2CCC=C[C@H]2N(C)C)cc1: 0.0

## C10H13NO2S (±3 kJ/mol)

COc1ccc(C/N=C/[S@@](C)=O)cc1: 161.1
C[S@@](=O)CO/C=C\c1ccc(N)cc1: 123.3
C[S@@](=O)/C=C/OCc1ccc(N)cc1: 123.1
C[S@@](=O)/C=C/[C@@H](O)c1ccc(N)cc1: 91.7
CN(C)CC(=O)C(=O)Cc1cccs1: 72.5
Cc1ccc(C/N=C/S(C)(=O)=O)cc1: 65.6
CS(=O)(=O)/C=N/CCc1ccccc1: 65.6
CC(=O)O/C=C/N(C)Cc1cccs1: 57.8
CN(C)CC(=O)/C=C(\O)c1cccs1: 33.5
C/C(=C\S(C)(=O)=O)c1ccc(N)cc1: 24.9
CN(/C=C/CC(=O)O)Cc1cccs1: 18.0
CN(/C=C/c1cccs1)CCC(=O)O: 0.0

## C10H12O3 (±1 kJ/mol)

COC(=O)[C@@H]1CC[C@@H]1c1ccco1: 1.5
COC(=O)[C@@H]1CC[C@H]1c1ccco1: 0.0

## C7H10FN3O3S (±3 kJ/mol)

O=COCCn1cnc(N(O)CF)c1S: 47.4
Cc1cc(NO)c(S(N)(=O)=O)c(N)c1F: 0.0